**Computed bond dissociation enthalpy by substituent (gas phase, 298.15 K, from a machine-learned potential, ±0.02 eV)**

{"substituent": "propynyl", "molecule": "CC#CCOC(=S)CCC#N", "product": "[CH2]C#CC + N#CCCC([O])=S", "bond_dissociation_enthalpy_ev": 2.182}
{"substituent": "dihydroxyboryl", "molecule": "N#CCCC(=S)OCB(O)O", "product": "N#CCCC([O])=S + [CH2]B(O)O", "bond_dissociation_enthalpy_ev": 2.702}
{"substituent": "H", "molecule": "COC(=S)CCC#N", "product": "[CH3] + N#CCCC([O])=S", "bond_dissociation_enthalpy_ev": 2.752}
{"substituent": "amino", "molecule": "N#CCCC(=S)OCN", "product": "N#CCCC([O])=S + [CH2]N", "bond_dissociation_enthalpy_ev": 2.768}
{"substituent": "benzyl", "molecule": "N#CCCC(=S)OCCc1ccccc1", "product": "N#CCCC([O])=S + [CH2]Cc1ccccc1", "bond_dissociation_enthalpy_ev": 2.901}
{"substituent": "fluoro", "molecule": "N#CCCC(=S)OCF", "product": "N#CCCC([O])=S + [CH2]F", "bond_dissociation_enthalpy_ev": 2.924}

{"substituent": "amino", "molecule": "NCNC(=O)NCC(=O)O", "product": "[NH]C(=O)NCN + [CH2]C(=O)O", "bond_dissociation_enthalpy_ev": 3.754}
{"substituent": "hydroxymethyl", "molecule": "O=C(O)CNC(=O)NCCO", "product": "[CH2]C(=O)O + [NH]C(=O)NCCO", "bond_dissociation_enthalpy_ev": 3.777}
{"substituent": "carboxy", "molecule": "O=C(O)CNC(=O)NCC(=O)O", "product": "[CH2]C(=O)O + [NH]C(=O)NCC(=O)O", "bond_dissociation_enthalpy_ev": 3.783}
{"substituent": "methylthio", "molecule": "CSCNC(=O)NCC(=O)O", "product": "CSCNC([NH])=O + [CH2]C(=O)O", "bond_dissociation_enthalpy_ev": 3.795}
{"substituent": "benzyl", "molecule": "O=C(O)CNC(=O)NCCc1ccccc1", "product": "[CH2]C(=O)O + [NH]C(=O)NCCc1ccccc1", "bond_dissociation_enthalpy_ev": 3.804}
{"substituent": "acetamido", "molecule": "CC(=O)NCNC(=O)NCC(=O)O", "product": "CC(=O)NCNC([NH])=O + [CH2]C(=O)O", "bond_dissociation_enthalpy_ev": 3.808}
{"substituent": "cyano", "molecule": "N#CCNC(=O)NCC(=O)O", "product": "N#CCNC([NH])=O + [CH2]C(=O)O", "bond_dissociation_enthalpy_ev": 3.837}
{"substituent": "methylsulfonyl", "molecule": "CS(=O)(=O)CNC(=O)NCC(=O)O", "product": "CS(=O)(=O)CNC([NH])=O + [CH2]C(=O)O", "bond_dissociation_enthalpy_ev": 3.843}

{"substituent": "silyl", "molecule": "COC(=O)C(=O)C(=O)[SiH3]", "product": "COC(=O)[C]=O + O=[C][SiH3]", "bond_dissociation_enthalpy_ev": 2.719}
{"substituent": "acetyl", "molecule": "COC(=O)C(=O)C(=O)C(C)=O", "product": "COC(=O)[C]=O + CC(=O)[C]=O", "bond_dissociation_enthalpy_ev": 2.967}
{"substituent": "H", "molecule": "COC(=O)C(=O)C=O", "product": "COC(=O)[C]=O + [CH]=O", "bond_dissociation_enthalpy_ev": 2.996}
{"substituent": "fluoromethyl", "molecule": "COC(=O)C(=O)C(=O)CF", "product": "COC(=O)[C]=O + O=[C]CF", "bond_dissociation_enthalpy_ev": 3.017}
{"substituent": "isopropenyl", "molecule": "C=C(C)C(=O)C(=O)C(=O)OC", "product": "C=C(C)[C]=O + COC(=O)[C]=O", "bond_dissociation_enthalpy_ev": 3.056}
{"substituent": "methoxy", "molecule": "COC(=O)C(=O)C(=O)OC", "product": "CO[C]=O + COC(=O)[C]=O", "bond_dissociation_enthalpy_ev": 3.348}